Distorted molecules: calculated positions (Å), displacements from the relaxed shape (Å), forces (eV/Å, ±0.009) and work on the way back, half of force times distance (eV); atoms in the order of the SMILES, hydrogens last

CN(/C=C\OC(F)(F)F)Cc1ccco1:

25
positions, displacements, forces, work
C 1.745 -0.886 1.786 0.000 0.000 0.000 0.174 -0.115 -0.168 0.000
N 0.481 -0.977 1.070 0.000 0.000 0.000 -0.518 0.586 1.990 0.000
C -0.559 -0.297 1.780 0.018 0.026 0.125 -2.381 -1.866 -10.609 0.709
C -1.774 0.055 1.190 0.000 0.000 0.000 1.641 -0.141 2.004 0.000
O -2.171 -0.085 -0.150 0.000 0.000 0.000 0.545 -0.027 0.382 0.000
C -3.190 -0.938 -0.348 0.000 0.000 0.000 -0.115 -0.189 0.068 0.000
F -3.488 -0.922 -1.636 0.000 0.000 0.000 0.029 0.038 0.012 0.000
F -4.282 -0.604 0.341 0.000 0.000 0.000 0.034 0.013 -0.022 0.000
F -2.880 -2.191 -0.006 0.000 0.000 0.000 0.000 0.073 -0.018 0.000
C 0.613 -1.012 -0.384 0.000 0.000 0.000 -0.302 0.298 0.199 0.000
C 1.004 0.291 -0.991 0.000 0.000 0.000 0.019 0.025 -0.038 0.000
C 0.306 1.310 -1.555 0.000 0.000 0.000 0.017 0.006 0.002 0.000
C 1.265 2.319 -1.895 0.000 0.000 0.000 -0.014 -0.020 0.003 0.000
C 2.470 1.836 -1.511 0.000 0.000 0.000 -0.032 -0.021 0.009 0.000
O 2.336 0.601 -0.956 0.000 0.000 0.000 0.007 0.006 -0.001 0.000
H 1.569 -1.051 2.847 0.000 0.000 0.000 0.025 -0.012 -0.007 0.000
H 2.411 -1.666 1.424 0.000 0.000 0.000 0.073 -0.009 0.026 0.000
H 2.240 0.079 1.650 0.000 0.000 0.000 0.033 0.007 0.015 0.000
H -0.426 -0.099 2.703 0.000 0.000 0.000 1.005 1.286 6.233 0.000
H -2.494 0.537 1.829 0.000 0.000 0.000 -0.244 0.061 -0.112 0.000
H -0.323 -1.340 -0.819 0.000 0.000 0.000 -0.009 -0.011 -0.030 0.000
H 1.373 -1.757 -0.617 0.000 0.000 0.000 0.006 -0.009 0.078 0.000
H -0.759 1.333 -1.701 0.000 0.000 0.000 -0.004 0.008 -0.007 0.000
H 1.079 3.268 -2.364 0.000 0.000 0.000 0.000 0.016 -0.007 0.000
H 3.470 2.224 -1.562 0.000 0.000 0.000 0.013 -0.002 -0.001 0.000

Sum of the work: 0.709 eV. Energy above the relaxed shape: 0.659 eV

[N-]=[N+]=NC(=O)/C=C\[N+](=O)[O-]:

12
positions, displacements, forces, work
N -3.860 -0.350 -0.438 -0.117 0.057 0.093 5.413 2.492 0.818 0.208
N -2.769 0.062 -0.244 -0.033 0.090 -0.025 -5.470 -3.075 -0.862 0.037
N -1.585 0.406 -0.011 0.054 -0.096 -0.096 -3.305 2.372 -1.789 0.117
C -0.876 -0.442 0.676 -0.123 -0.008 0.020 3.983 -5.779 2.761 0.194
O -1.031 -1.662 1.049 -0.017 -0.084 0.128 -0.344 4.690 -1.402 0.284
C 0.428 0.246 1.015 -0.124 0.051 -0.006 3.335 -0.586 -1.718 0.217
C 1.626 0.403 0.322 0.048 -0.011 0.111 -12.142 -5.094 -3.233 0.443
N 1.448 0.014 -1.099 -0.078 -0.081 0.108 1.923 0.353 -5.321 0.377
O 0.425 -0.612 -1.689 -0.120 -0.119 -0.052 3.949 2.447 3.304 0.468
O 2.488 0.462 -1.849 -0.004 0.013 0.020 -3.863 -1.798 2.808 -0.024
H 0.617 0.470 1.994 -0.052 0.024 -0.073 -0.370 0.684 2.736 0.082
H 2.441 0.807 0.533 -0.083 -0.032 0.032 6.892 3.294 1.898 0.308

Sum of the work: 2.711 eV. Energy above the relaxed shape: 2.753 eV

C#C[C@@H]1C=CCOO1:

14
positions, displacements, forces, work
C 0.622 -1.579 2.534 -0.021 -0.030 0.034 -3.305 4.583 -5.008 0.119
C 0.061 -0.800 1.685 -0.004 -0.015 -0.083 3.506 -3.936 4.955 0.183
C -0.606 0.148 0.840 0.056 0.029 -0.031 -3.596 0.418 0.612 0.104
C -0.974 -0.524 -0.502 -0.040 -0.019 -0.031 2.213 3.441 1.810 0.105
C -0.373 0.025 -1.525 -0.050 0.060 0.029 -0.550 -1.936 -4.100 0.104
C 0.641 1.061 -1.425 -0.076 0.029 -0.002 4.296 -1.298 -0.046 0.182
O 1.175 1.069 -0.101 0.004 -0.063 -0.015 -0.293 1.188 -0.417 0.035
O 0.006 1.422 0.702 0.022 0.047 -0.013 0.213 -1.283 0.043 0.028
H 1.124 -2.159 3.225 -0.041 0.052 0.080 0.611 -0.875 0.845 0.001
H -1.590 0.449 1.387 0.018 0.049 0.047 1.383 -0.526 -0.874 0.021
H -1.661 -1.262 -0.553 -0.015 0.056 -0.041 -1.843 -2.236 0.022 0.049
H -0.532 -0.457 -2.571 0.010 -0.033 -0.032 0.122 1.155 1.752 0.046
H 1.666 0.789 -1.960 0.050 0.020 0.021 -2.222 0.196 0.480 0.049
H 0.385 2.020 -1.794 0.031 0.019 -0.019 -0.536 1.107 -0.071 -0.003

Sum of the work: 1.024 eV. Energy above the relaxed shape: 1.054 eV

CC(=O)[C@@H](O)/C=C/C(=O)c1ccc(C)cc1:

30
positions, displacements, forces, work
C -1.367 -2.075 -4.494 0.102 0.057 -0.008 -5.977 -0.646 -0.179 0.323
C -1.646 -0.605 -4.157 -0.041 0.061 0.048 6.679 -5.091 -0.589 0.306
O -2.599 -0.042 -4.422 0.009 -0.008 0.030 -5.676 3.327 -1.010 0.054
C -0.406 0.015 -3.599 0.010 -0.050 -0.027 -1.175 4.036 2.310 0.138
O -0.788 1.435 -3.320 -0.042 0.033 0.030 5.326 -1.791 1.121 0.125
C -0.103 -0.587 -2.249 -0.119 0.048 0.069 2.240 -8.507 -14.054 0.822
C -0.006 -0.130 -1.173 0.039 -0.047 -0.067 -0.844 8.486 13.537 0.669
C 0.421 -0.904 0.052 0.029 -0.039 -0.029 0.362 -1.744 0.305 -0.035
O 0.615 -2.119 -0.055 -0.012 -0.060 -0.046 -0.137 1.295 0.152 0.042
C 0.580 -0.259 1.410 0.046 -0.095 0.022 -0.699 4.521 -2.528 0.259
C 0.556 1.201 1.562 0.038 -0.023 0.052 -0.608 0.431 -4.570 0.135
C 0.719 1.833 2.719 0.035 0.011 -0.036 -0.154 0.657 3.726 0.066
C 0.791 1.023 3.970 -0.069 -0.030 0.068 1.478 5.115 -1.656 0.184
C 1.106 1.684 5.264 0.043 -0.012 0.020 -1.379 1.012 0.290 0.033
C 0.845 -0.267 3.843 -0.022 0.072 0.069 -0.648 -2.989 -3.280 0.214
C 0.724 -0.874 2.555 0.010 0.067 0.018 0.649 -5.868 1.952 0.176
H -2.218 -2.451 -5.231 0.024 -0.008 -0.050 1.608 0.913 1.409 0.020
H -0.495 -2.366 -4.925 -0.012 -0.003 -0.039 2.860 -0.210 -0.897 -0.001
H -1.564 -2.660 -3.590 0.018 0.022 -0.039 0.326 -0.003 -0.001 -0.003
H 0.457 0.000 -4.297 0.053 0.008 0.003 -0.567 -0.255 0.469 0.015
H -1.611 1.502 -3.653 0.030 -0.006 0.051 -4.458 0.566 -1.826 0.115
H 0.417 -1.629 -2.436 0.016 0.015 -0.023 -1.327 1.523 0.645 0.007
H -0.417 0.965 -1.012 -0.007 0.038 -0.014 1.000 -2.216 -0.186 0.044
H 0.396 1.884 0.613 0.004 0.030 -0.029 0.480 -1.566 1.912 0.050
H 0.732 2.958 2.835 0.055 0.056 0.002 -0.052 -1.512 -0.372 0.044
H 2.115 1.664 5.610 0.000 0.008 0.080 0.824 -0.478 -0.171 0.009
H 0.839 2.747 5.282 0.080 0.007 0.052 -0.123 -0.173 -0.230 0.012
H 0.483 1.213 6.001 -0.012 0.034 -0.014 -0.142 -0.186 0.721 0.007
H 0.932 -0.916 4.624 -0.065 0.038 -0.032 0.328 -1.438 2.172 0.073
H 0.793 -2.073 2.414 0.063 -0.057 -0.019 -0.193 2.788 0.829 0.093

Sum of the work: 3.996 eV. Energy above the relaxed shape: 3.934 eV

C=CCC(=O)/C=C\[C@@H](O)OC:

23
positions, displacements, forces, work
C 2.811 1.736 2.833 0.028 -0.046 0.013 -9.639 8.624 -6.669 0.377
C 1.707 1.051 2.691 -0.011 0.065 -0.080 -1.812 -3.965 2.749 0.229
C 0.310 1.339 2.097 -0.117 -0.031 -0.031 4.245 3.802 -0.249 0.303
C -0.157 0.382 1.105 -0.099 0.010 0.007 1.577 1.148 0.570 0.070
O 0.432 -0.639 0.995 -0.074 0.056 0.067 1.421 -3.641 -0.717 0.179
C -1.228 0.765 0.317 0.035 -0.007 -0.022 -5.455 2.214 -1.698 0.085
C -1.714 0.217 -0.823 -0.072 0.004 -0.006 1.946 -0.293 -1.812 0.065
C -0.856 -0.863 -1.550 0.059 0.035 -0.024 -4.288 -2.065 -0.892 0.152
O -1.152 -2.164 -0.890 -0.053 -0.028 -0.008 -1.082 1.645 -3.524 -0.020
O -1.360 -0.977 -2.857 0.099 -0.015 -0.055 -1.885 1.106 0.283 0.109
C -0.778 -1.942 -3.724 0.000 -0.057 -0.088 3.083 1.742 5.491 0.291
H 3.595 1.433 3.120 -0.103 -0.033 -0.178 10.308 -4.333 4.531 0.863
H 2.876 2.838 2.326 0.109 0.068 -0.052 -0.137 -2.573 1.129 0.124
H 1.794 0.084 3.379 0.030 0.089 0.173 -0.563 1.474 -1.952 0.112
H 0.471 2.437 1.722 -0.029 0.085 0.066 -0.869 -1.854 0.054 0.064
H -0.427 1.412 2.812 -0.055 -0.042 -0.061 -1.545 0.218 2.047 0.025
H -1.877 1.599 0.718 -0.035 0.009 -0.031 0.954 -0.833 -0.299 0.016
H -2.541 0.607 -1.498 -0.005 0.042 -0.183 0.936 -0.469 1.485 0.148
H 0.165 -0.681 -1.656 0.006 -0.004 -0.072 1.955 0.302 0.677 0.019
H -0.583 -2.044 -0.201 -0.050 0.049 -0.101 2.383 -0.309 3.643 0.251
H 0.243 -1.601 -3.691 -0.048 0.056 -0.024 1.036 -0.552 -0.694 0.032
H -1.116 -1.847 -4.636 0.084 -0.072 -0.007 -2.208 0.345 -4.363 0.090
H -0.817 -2.875 -3.259 0.100 0.030 0.024 -0.360 -1.731 0.208 0.041

Sum of the work: 3.625 eV. Energy above the relaxed shape: 3.481 eV